Conformers, calculated (isolated molecules, atoms numbered as in the SMILES, hydrogens last, ±0.4 kJ/mol)

C=C[C@@H]1C[C@@H]([N+](=O)[O-])[C@@H](F)N[C@@H](SC)[C@@H]1C(=O)Oc1ncccn1:

conformer,shape,relative energy (kJ/mol)
1,C1-C2-C3-C4 -20°; C4-C5-N6-O7 126°; N11-C12-S13-C14 -132°; C12-C15-C16-O17 -40°; C15-C16-O18-C19 178°,0.00
2,C1-C2-C3-C4 -19°; C4-C5-N6-O7 8°; N11-C12-S13-C14 -114°; C12-C15-C16-O17 140°; C15-C16-O18-C19 -173°,2.08
3,C1-C2-C3-C4 -117°; C4-C5-N6-O7 64°; N11-C12-S13-C14 -68°; C12-C15-C16-O17 -30°; C15-C16-O18-C19 173°,2.52
4,C1-C2-C3-C4 158°; C4-C5-N6-O7 -172°; N11-C12-S13-C14 -119°; C12-C15-C16-O17 -28°; C15-C16-O18-C19 177°,2.52
5,C1-C2-C3-C4 159°; C4-C5-N6-O7 -172°; N11-C12-S13-C14 76°; C12-C15-C16-O17 -43°; C15-C16-O18-C19 171°,3.71

C=C[C@@H]1C[C@H]([N+](=O)[O-])[C@@H](F)N[C@@H](SC)[C@@H]1C(=O)Oc1ncccn1:

conformer,shape,relative energy (kJ/mol)
1,C1-C2-C3-C4 10°; C4-C5-N6-O7 -81°; N11-C12-S13-C14 -64°; C12-C15-C16-O17 -114°; C15-C16-O18-C19 -173°,0.00
2,C1-C2-C3-C4 -121°; C4-C5-N6-O7 -70°; N11-C12-S13-C14 -64°; C12-C15-C16-O17 -46°; C15-C16-O18-C19 171°,7.76
3,C1-C2-C3-C4 -122°; C4-C5-N6-O7 108°; N11-C12-S13-C14 -63°; C12-C15-C16-O17 125°; C15-C16-O18-C19 -173°,12.31
4,C1-C2-C3-C4 18°; C4-C5-N6-O7 107°; N11-C12-S13-C14 -64°; C12-C15-C16-O17 123°; C15-C16-O18-C19 -180°,14.80
5,C1-C2-C3-C4 -118°; C4-C5-N6-O7 -74°; N11-C12-S13-C14 67°; C12-C15-C16-O17 -15°; C15-C16-O18-C19 168°,15.90

C=C[C@@H]1C[C@H]([N+](=O)[O-])[C@H](F)N[C@@H](SC)[C@@H]1C(=O)Oc1ncccn1:

conformer,shape,relative energy (kJ/mol)
1,C1-C2-C3-C4 17°; C4-C5-N6-O7 168°; N11-C12-S13-C14 -92°; C12-C15-C16-O17 128°; C15-C16-O18-C19 177°,0.00
2,C1-C2-C3-C4 17°; C4-C5-N6-O7 -11°; N11-C12-S13-C14 -96°; C12-C15-C16-O17 128°; C15-C16-O18-C19 177°,0.07
3,C1-C2-C3-C4 -120°; C4-C5-N6-O7 170°; N11-C12-S13-C14 71°; C12-C15-C16-O17 -50°; C15-C16-O18-C19 172°,0.08
4,C1-C2-C3-C4 -125°; C4-C5-N6-O7 -7°; N11-C12-S13-C14 -62°; C12-C15-C16-O17 30°; C15-C16-O18-C19 -176°,8.10
5,C1-C2-C3-C4 0°; C4-C5-N6-O7 172°; N11-C12-S13-C14 -62°; C12-C15-C16-O17 -139°; C15-C16-O18-C19 -179°,9.79